Computed isomers (isolated molecules, 298.15 K)

C11H19NO3 (±0.2 kcal/mol)

isomer	ΔH relative to the lowest isomer listed (kcal/mol)
CC(=O)CC(C)(C)[C@H]1COC[C@H]1C(N)=O	2.8
CC(=O)CC(C)(C)[C@H]1COC[C@@H]1C(N)=O	0.0

C19H33N3OS (±0.3 kcal/mol)

isomer	ΔH relative to the lowest isomer listed (kcal/mol)
Nc1cc(CCCC[C@H]2CC[C@H]3SCCCCC[C@@H]3OCN2)c[nH]1	2.6
Nc1cc(CCCC[C@H]2CC[C@@H]3SCCCCC[C@H]3OCN2)c[nH]1	2.5
Nc1cc(CCCC[C@H]2CC[C@H]3SCCCCC[C@H]3OCN2)c[nH]1	1.2
Nc1cc(CCCC[C@H]2CC[C@@H]3SCCCCC[C@@H]3OCN2)c[nH]1	0.0

C11H13NO2 (±0.2 kcal/mol)

isomer	ΔH relative to the lowest isomer listed (kcal/mol)
NC(=O)[C@H]1C[C@@H](c2ccccc2)CO1	0.4
NC(=O)[C@H]1C[C@H](c2ccccc2)CO1	0.0

C5H11NO3S (±0.5 kcal/mol)

isomer	ΔH relative to the lowest isomer listed (kcal/mol)
CS(=O)(=O)C/N=C/CCO	19.3
CS(=O)(=O)N1CCOCC1	14.5
CS[C@H](O)C(=O)OCCN	0.0

C9H15NO (±0.2 kcal/mol)

isomer	ΔH relative to the lowest isomer listed (kcal/mol)
C=C(C)C(=C)CO/C=C\CN	1.8
C=C(C)C(=C)CO/C=C/CN	0.0

C9H11BrN4O3 (±0.7 kcal/mol)

isomer	ΔH relative to the lowest isomer listed (kcal/mol)
C#CN1C[C@H]([C@](O)(CO)c2nnon2)C[C@H]1Br	61.3
CCOc1cc(OC)n(Cc2nc(Br)no2)n1	16.3
C#C[C@H]1N[C@@]1(Br)N[C@H](NC(C)=O)C(=O)C(N)=O	0.0

C13H15F3N2O4 (±0.9 kcal/mol)

isomer	ΔH relative to the lowest isomer listed (kcal/mol)
CO[C@H]1[C@H](/C=C/c2cnco2)C[C@@]1(OC(F)(F)F)/C(C)=N/O	79.2
O=[N+]([O-])c1c(OC(F)(F)F)cccc1[C@H](O)N1CCCCC1	71.9
Cc1cccc2c1N[C@H](OC(F)(F)F)C[C@@H](C(=O)O)[C@H]2NO	14.8
COc1cc(C)c(OC(=O)[C@H]2CCN[C@H]2OC(F)(F)F)cn1	0.0

C15H15NO2 (±0.3 kcal/mol)

isomer	ΔH relative to the lowest isomer listed (kcal/mol)
Cc1ccc(/C(COc2ccccc2)=N\O)cc1	1.4
Cc1ccc(/C(COc2ccccc2)=N/O)cc1	0.0